Bond dissociation enthalpies, computed (isolated molecules, 298.15 K, ±0.02 eV):

**C=CC=NN(C)C**

| bond | radicals formed | bond dissociation enthalpy (eV) |
| --- | --- | --- |
| N-N | C=CC=[N] + C[N]C | 2.578 |
| C-N | C=CC=N[N]C + [CH3] (methyl radical) | 2.833 |
| C-H | [CH2]N(C)N=CC=C + [H] (hydrogen atom) | 3.929 |
| C-H | C=C[C]=NN(C)C + [H] (hydrogen atom) | 4.355 |
| C-H | C=[C]C=NN(C)C + [H] (hydrogen atom) | 4.427 |
| C-C | [CH]=C (vinyl radical) + [CH]=NN(C)C | 4.643 |
| C-H | [CH]=CC=NN(C)C + [H] (hydrogen atom) | 4.845 |

**CC(CN(C)C)C(N)=O**

| bond | radicals formed | bond dissociation enthalpy (eV) |
| --- | --- | --- |
| C-C | C[CH]C(N)=O + [CH2]N(C)C | 3.332 |
| C-N | C[N]CC(C)C(N)=O + [CH3] (methyl radical) | 3.396 |
| C-N | [CH2]C(C)C(N)=O + C[N]C | 3.583 |
| C-C | [CH3] (methyl radical) + CN(C)C[CH]C(N)=O | 3.659 |
| C-C | C[CH]CN(C)C + N[C]=O | 3.818 |
| C-H | C[C](CN(C)C)C(N)=O + [H] (hydrogen atom) | 3.949 |
| C-H | CC([CH]N(C)C)C(N)=O + [H] (hydrogen atom) | 4.028 |
| C-H | [CH2]N(C)CC(C)C(N)=O + [H] (hydrogen atom) | 4.196 |
| C-N | CC([C]=O)CN(C)C + [NH2] (amino radical) | 4.393 |
| C-H | [CH2]C(CN(C)C)C(N)=O + [H] (hydrogen atom) | 4.417 |
| N-H | CC(CN(C)C)C([NH])=O + [H] (hydrogen atom) | 4.908 |

**CC(=O)c1c(F)nc(P(C)C)nc1CCO**

| bond | radicals formed | bond dissociation enthalpy (eV) |
| --- | --- | --- |
| C-P | C[P]c1nc(F)c(C(C)=O)c(CCO)n1 + [CH3] (methyl radical) | 3.159 |
| C-C | [CH2]c1nc(P(C)C)nc(F)c1C(C)=O + [CH2]O | 3.428 |
| C-C | [CH3] (methyl radical) + CP(C)c1nc(F)c([C]=O)c(CCO)n1 | 3.657 |
| C-P | CC(=O)c1c(F)n[c]nc1CCO + C[P]C | 3.671 |
| C-H | CC(=O)c1c(F)nc(P(C)C)nc1[CH]CO + [H] (hydrogen atom) | 3.927 |
| C-H | CC(=O)c1c(F)nc(P(C)C)nc1C[CH]O + [H] (hydrogen atom) | 4.032 |
| C-H | [CH2]C(=O)c1c(F)nc(P(C)C)nc1CCO + [H] (hydrogen atom) | 4.133 |
| C-O | [CH2]Cc1nc(P(C)C)nc(F)c1C(C)=O + [OH] (hydroxyl radical) | 4.181 |
| C-C | C[C]=O (acetyl radical) + CP(C)c1nc(F)[c]c(CCO)n1 | 4.204 |
| C-H | [CH2]P(C)c1nc(F)c(C(C)=O)c(CCO)n1 + [H] (hydrogen atom) | 4.254 |
| C-C | CC(=O)c1[c]nc(P(C)C)nc1F + [CH2]CO | 4.464 |
| O-H | CC(=O)c1c(F)nc(P(C)C)nc1CC[O] + [H] (hydrogen atom) | 4.611 |
| C-F | CC(=O)c1[c]nc(P(C)C)nc1CCO + [F] (fluorine atom) | 5.302 |

**C=Cc1cc2ccc(Cl)cc2o1**

| bond | radicals formed | bond dissociation enthalpy (eV) |
| --- | --- | --- |
| C-Cl | C=Cc1cc2cc[c]cc2o1 + [Cl] (chlorine atom) | 4.198 |
| C-H | C=[C]c1cc2ccc(Cl)cc2o1 + [H] (hydrogen atom) | 4.505 |
| C-H | [CH]=Cc1cc2ccc(Cl)cc2o1 + [H] (hydrogen atom) | 4.900 |
| C-H | C=Cc1cc2[c]cc(Cl)cc2o1 + [H] (hydrogen atom) | 4.930 |
| C-H | C=Cc1cc2c[c]c(Cl)cc2o1 + [H] (hydrogen atom) | 4.982 |
| C-H | C=Cc1cc2ccc(Cl)[c]c2o1 + [H] (hydrogen atom) | 5.065 |
| C-H | C=Cc1[c]c2ccc(Cl)cc2o1 + [H] (hydrogen atom) | 5.221 |
| C-C | [CH]=C (vinyl radical) + Clc1ccc2c[c]oc2c1 | 5.500 |

**CC(CC#N)N=[N+]=[N-]**

| bond | radicals formed | bond dissociation enthalpy (eV) |
| --- | --- | --- |
| C-N | C[CH]CC#N + [N]=[N+]=[N-] | 3.161 |
| C-C | C[CH]N=[N+]=[N-] + [CH2]C#N | 3.199 |
| C-C | [CH3] (methyl radical) + N#CC[CH]N=[N+]=[N-] | 3.652 |
| C-H | C[C](CC#N)N=[N+]=[N-] + [H] (hydrogen atom) | 3.945 |
| C-H | CC([CH]C#N)N=[N+]=[N-] + [H] (hydrogen atom) | 4.109 |
| C-H | [CH2]C(CC#N)N=[N+]=[N-] + [H] (hydrogen atom) | 4.493 |
| C-C | [CH2]C(C)N=[N+]=[N-] + [C]#N | 5.250 |

**CC(=O)NCC(=O)Nc1cccc(O)c1**

| bond | radicals formed | bond dissociation enthalpy (eV) |
| --- | --- | --- |
| C-C | [CH2]NC(C)=O + O=[C]Nc1cccc(O)c1 | 3.643 |
| C-H | CC(=O)N[CH]C(=O)Nc1cccc(O)c1 + [H] (hydrogen atom) | 3.702 |
| C-N | CC(=O)NC[C]=O + [NH]c1cccc(O)c1 | 3.817 |
| O-H | CC(=O)NCC(=O)Nc1cccc([O])c1 + [H] (hydrogen atom) | 3.828 |
| C-C | [CH3] (methyl radical) + O=[C]NCC(=O)Nc1cccc(O)c1 | 3.961 |
| C-N | CC([NH])=O + [CH2]C(=O)Nc1cccc(O)c1 | 4.093 |
| C-N | C[C]=O (acetyl radical) + [NH]CC(=O)Nc1cccc(O)c1 | 4.174 |
| N-H | CC(=O)NCC(=O)[N]c1cccc(O)c1 + [H] (hydrogen atom) | 4.269 |
| C-H | [CH2]C(=O)NCC(=O)Nc1cccc(O)c1 + [H] (hydrogen atom) | 4.274 |
| N-H | CC(=O)[N]CC(=O)Nc1cccc(O)c1 + [H] (hydrogen atom) | 4.715 |
| C-O | CC(=O)NCC(=O)Nc1c[c]ccc1 + [OH] (hydroxyl radical) | 4.859 |
| C-H | CC(=O)NCC(=O)Nc1c[c]cc(O)c1 + [H] (hydrogen atom) | 4.891 |
| C-H | CC(=O)NCC(=O)Nc1[c]c(O)ccc1 + [H] (hydrogen atom) | 4.927 |
| C-N | CC(=O)NCC([NH])=O + Oc1c[c]ccc1 | 4.928 |
| C-H | CC(=O)NCC(=O)Nc1cc[c]c(O)c1 + [H] (hydrogen atom) | 4.976 |
| C-H | CC(=O)NCC(=O)Nc1[c]ccc(O)c1 + [H] (hydrogen atom) | 4.976 |

**C#Cc1ccc2c(SC)c[nH]c2c1**

| bond | radicals formed | bond dissociation enthalpy (eV) |
| --- | --- | --- |
| C-S | C#Cc1ccc2c([S])c[nH]c2c1 + [CH3] (methyl radical) | 2.688 |
| N-H | C#Cc1ccc2c(c1)[N]C=C2SC + [H] (hydrogen atom) | 3.704 |
| C-S | C#Cc1ccc2[c]c[nH]c2c1 + C[S] | 4.082 |
| C-H | C#Cc1ccc2c(S[CH2])c[nH]c2c1 + [H] (hydrogen atom) | 4.096 |
| C-H | C#Cc1c[c]c2c(SC)c[nH]c2c1 + [H] (hydrogen atom) | 4.940 |
| C-H | C#Cc1[c]cc2c(SC)c[nH]c2c1 + [H] (hydrogen atom) | 4.955 |
| C-H | C#Cc1[c]c2[nH]cc(SC)c2cc1 + [H] (hydrogen atom) | 4.975 |
| C-H | C#Cc1ccc2c(SC)[c][nH]c2c1 + [H] (hydrogen atom) | 5.078 |
| C-H | [C]#Cc1ccc2c(SC)c[nH]c2c1 + [H] (hydrogen atom) | 5.567 |
| C-C | [C]#C + CSc1c[nH]c2c[c]ccc12 | 6.086 |

**O=C(O)c1ncccc1O**

| bond | radicals formed | bond dissociation enthalpy (eV) |
| --- | --- | --- |
| O-H | [O]c1cccnc1C(=O)O + [H] (hydrogen atom) | 4.524 |
| C-C | O=[C]O + Oc1[c]nccc1 | 4.708 |
| C-H | O=C(O)c1n[c]ccc1O + [H] (hydrogen atom) | 4.772 |
| C-H | O=C(O)c1nc[c]cc1O + [H] (hydrogen atom) | 4.924 |
| C-H | O=C(O)c1ncc[c]c1O + [H] (hydrogen atom) | 4.988 |
| C-O | O=[C]c1ncccc1O + [OH] (hydroxyl radical) | 5.018 |
| O-H | [O]C(=O)c1ncccc1O + [H] (hydrogen atom) | 5.046 |
| C-O | O=C(O)c1[c]cccn1 + [OH] (hydroxyl radical) | 5.251 |